## Computed conformers (gas phase, atoms numbered as in the SMILES, hydrogens last, ±0.1 kcal/mol)

### CC(=O)CO/C=C/[Si](C)(C)C

conformer	shape	ΔE (kcal/mol)
1	C1-C2-C4-O5 -24°; C2-C4-O5-C6 -74°; C4-O5-C6-C7 3°; C6-C7-Si8-C9 119°	0.00
2	C1-C2-C4-O5 8°; C2-C4-O5-C6 -178°; C4-O5-C6-C7 -1°; C6-C7-Si8-C9 120°	0.51
3	C1-C2-C4-O5 -16°; C2-C4-O5-C6 -80°; C4-O5-C6-C7 167°; C6-C7-Si8-C9 122°	2.28
4	C1-C2-C4-O5 -20°; C2-C4-O5-C6 -77°; C4-O5-C6-C7 167°; C6-C7-Si8-C9 -121°	2.29
5	C1-C2-C4-O5 172°; C2-C4-O5-C6 -75°; C4-O5-C6-C7 -1°; C6-C7-Si8-C9 -175°	3.38

### C[C@H]([C@H](NN)C(F)F)N1CCCO1

conformer	shape	ΔE (kcal/mol)
1	C1-C2-C3-N4 179°; C2-C3-N4-N5 161°; C3-N4-N5-H20 158°; C2-C3-C6-F7 -81°; C1-C2-N9-C10 -66°	0.00
2	C1-C2-C3-N4 -167°; C2-C3-N4-N5 -54°; C3-N4-N5-H20 86°; C2-C3-C6-F7 -91°; C1-C2-N9-C10 -55°	1.13
3	C1-C2-C3-N4 -71°; C2-C3-N4-N5 159°; C3-N4-N5-H20 -85°; C2-C3-C6-F7 -63°; C1-C2-N9-C10 31°	1.68
4	C1-C2-C3-N4 -55°; C2-C3-N4-N5 -81°; C3-N4-N5-H20 -169°; C2-C3-C6-F7 -172°; C1-C2-N9-C10 -76°; hydrogen bond N5-H···O13 2.05 Å	2.24
5	C1-C2-C3-N4 60°; C2-C3-N4-N5 70°; C3-N4-N5-H20 -87°; C2-C3-C6-F7 172°; C1-C2-N9-C10 -174°	2.26

### CC(C)CN(C)/C=C/c1ccc(Cl)cc1

conformer	shape	ΔE (kcal/mol)
1	C1-C2-C4-N5 -59°; C2-C4-N5-C6 -63°; C4-N5-C7-C8 -157°; C7-C8-C9-C10 -161°	0.00
2	C1-C2-C4-N5 -58°; C2-C4-N5-C6 -63°; C4-N5-C7-C8 -156°; C7-C8-C9-C10 21°	0.02
3	C1-C2-C4-N5 -178°; C2-C4-N5-C6 64°; C4-N5-C7-C8 160°; C7-C8-C9-C10 -167°	0.23
4	C1-C2-C4-N5 172°; C2-C4-N5-C6 132°; C4-N5-C7-C8 7°; C7-C8-C9-C10 160°	1.30
5	C1-C2-C4-N5 -176°; C2-C4-N5-C6 -119°; C4-N5-C7-C8 162°; C7-C8-C9-C10 -18°	1.66

### CC(C)(C)C[C@H]1CCO1

conformer	shape	ΔE (kcal/mol)
1	C1-C2-C5-C6 -63°; C2-C5-C6-C7 180°	0.00
2	C1-C2-C5-C6 49°; C2-C5-C6-C7 -74°	3.17

### CN(C)/N=C/C=C/C=O

conformer	shape	ΔE (kcal/mol)
1	C1-N2-N4-C5 -16°; N4-C5-C6-C7 180°; C6-C7-C8-O9 180°	0.00
2	C1-N2-N4-C5 16°; N4-C5-C6-C7 -180°; C6-C7-C8-O9 1°	2.28
3	C1-N2-N4-C5 157°; N4-C5-C6-C7 -4°; C6-C7-C8-O9 -180°	2.86
4	C1-N2-N4-C5 157°; N4-C5-C6-C7 -4°; C6-C7-C8-O9 -1°	4.59

### CN(C)/N=C\C=C/C=O

conformer	shape	ΔE (kcal/mol)
1	C1-N2-N4-C5 -166°; N4-C5-C6-C7 -165°; C6-C7-C8-O9 -179°	0.00
2	C1-N2-N4-C5 121°; N4-C5-C6-C7 180°; C6-C7-C8-O9 -2°	2.68
3	C1-N2-N4-C5 -170°; N4-C5-C6-C7 58°; C6-C7-C8-O9 -173°	2.83